**Tautomeric equilibria (computed, isolated molecules, 298.15 K, from a machine-learned potential, ±0.03 eV)**

tautomer A: tautomer B, ΔH (A to B) (eV), ΔG (A to B) (eV), B at equilibrium (%)
NCc1cccc2c1=NC(C(=O)O)C=2: NCc1cccc2cc(C(=O)O)[nH]c12, -1.465, -1.448, >99
NCc1cccc2c1=NC(=C(O)O)C=2: NCc1cccc2cc(C(=O)O)[nH]c12, -1.481, -1.479, >99
NCc1cccc2c1=NC(=C(N)O)C=2: NCc1cccc2cc(C(N)=O)[nH]c12, -1.132, -1.141, >99
NCc1cccc2c1=NC(C(N)=O)C=2: NCc1cccc2cc(C(N)=O)[nH]c12, -1.313, -1.308, >99
N=C(O)C1C=c2cccc(CN)c2=N1: NCc1cccc2cc(C(N)=O)[nH]c12, -1.906, -1.910, >99
N=C(O)c1cc2cccc(CN)c2[nH]1: NCc1cccc2cc(C(N)=O)[nH]c12, -0.537, -0.562, >99
N=C1Cc2cccc(CN)c2N1: NCc1cccc2cc(N)[nH]c12, -0.095, -0.096, 98
NCc1cccc2c1N=C(N)C2: NCc1cccc2cc(N)[nH]c12, -0.047, -0.037, 81
N=C1Cc2cccc(-c3ccccc3)c2N1: Nc1cc2cccc(-c3ccccc3)c2[nH]1, -0.070, -0.070, 94
NC1=Nc2c(cccc2-c2ccccc2)C1: Nc1cc2cccc(-c3ccccc3)c2[nH]1, -0.009, -0.018, 67
N=C1C=C2C=CCC(=C(O)O)C2=N1: Nc1cc2cccc(C(=O)O)c2[nH]1, -1.741, -1.759, >99
N=C1C=C2C=CCC(C(=O)O)=C2N1: Nc1cc2cccc(C(=O)O)c2[nH]1, -0.925, -0.926, >99
N=C1C=C2C=CCC(C(=O)O)C2=N1: Nc1cc2cccc(C(=O)O)c2[nH]1, -1.707, -1.703, >99
N=C1Cc2cccc(C(=O)O)c2N1: Nc1cc2cccc(C(=O)O)c2[nH]1, -0.121, -0.124, >99
N=C1Cc2cccc(C(F)(F)F)c2N1: Nc1cc2cccc(C(F)(F)F)c2[nH]1, -0.092, -0.088, 97
NC1=Nc2c(cccc2C(F)(F)F)C1: Nc1cc2cccc(C(F)(F)F)c2[nH]1, -0.025, -0.026, 73
NC1=Nc2c(cccc2C2CC2)C1: Nc1cc2cccc(C3CC3)c2[nH]1, 0.035, 0.022, 30
N=C1Cc2cccc(C3CC3)c2N1: Nc1cc2cccc(C3CC3)c2[nH]1, -0.052, -0.049, 87
N=C1Cc2cccc(CO)c2N1: Nc1cc2cccc(CO)c2[nH]1, -0.104, -0.103, 98
NC1=Nc2c(CO)cccc2C1: Nc1cc2cccc(CO)c2[nH]1, 0.030, 0.022, 30